# Computed conformers (isolated molecules, atoms numbered as in the SMILES, hydrogens last, ±0.1 kcal/mol)

## CC(C)CC#CC(F)F

{"conformer": "1", "shape": "C1-C2-C4-C5 -62°", "delta_e_kcal_per_mol": 0.00}
{"conformer": "2", "shape": "C1-C2-C4-C5 62°", "delta_e_kcal_per_mol": 0.05}

## CO[C@@H]1C[C@@]2(SC)[C@H]3CCCCC[C@@]32CCO1

{"conformer": "1", "shape": "C1-O2-C3-C4 -170°; C4-C5-S6-C7 -93°", "delta_e_kcal_per_mol": 0.00}
{"conformer": "2", "shape": "C1-O2-C3-C4 -171°; C4-C5-S6-C7 82°", "delta_e_kcal_per_mol": 0.25}
{"conformer": "3", "shape": "C1-O2-C3-C4 -173°; C4-C5-S6-C7 -72°", "delta_e_kcal_per_mol": 0.76}
{"conformer": "4", "shape": "C1-O2-C3-C4 -171°; C4-C5-S6-C7 -91°", "delta_e_kcal_per_mol": 1.59}

## CC(=O)N[C@@]1([C@@H](C)c2nnno2)OCC[C@H](NO)S1

{"conformer": "1", "shape": "C1-C2-N4-C5 170°; C2-N4-C5-C6 -54°; N4-C5-C6-C7 175°; C5-C6-C8-N9 -106°; C15-C16-N17-O18 48°", "delta_e_kcal_per_mol": 0.00}
{"conformer": "2", "shape": "C1-C2-N4-C5 178°; C2-N4-C5-C6 159°; N4-C5-C6-C7 -60°; C5-C6-C8-N9 -68°; C15-C16-N17-O18 173°; N4 on C5 axial; C6 on C5 equatorial; N17 on C16 equatorial; hydrogen bond N4-H···N9 2.11 Å", "delta_e_kcal_per_mol": 0.39}
{"conformer": "3", "shape": "C1-C2-N4-C5 164°; C2-N4-C5-C6 -53°; N4-C5-C6-C7 172°; C5-C6-C8-N9 67°; C15-C16-N17-O18 78°", "delta_e_kcal_per_mol": 0.49}
{"conformer": "4", "shape": "C1-C2-N4-C5 -169°; C2-N4-C5-C6 162°; N4-C5-C6-C7 174°; C5-C6-C8-N9 83°; C15-C16-N17-O18 167°; N4 on C5 axial; C6 on C5 equatorial; N17 on C16 equatorial; hydrogen bond N4-H···N9 2.28 Å", "delta_e_kcal_per_mol": 2.04}